# Acidities of CS(=O)(=O)CNC(=O)CF (calculated, gas phase, 298.15 K, ±2 kJ/mol)

ion formed,atom,deprotonation enthalpy (kJ/mol)
CS(=O)(=O)C[N-]C(=O)CF,N,1417.8
[CH2-]S(=O)(=O)CNC(=O)CF,C,1497.6
CS(=O)(=O)[CH-]NC(=O)CF,C,1498.5
CS(=O)(=O)CNC(=O)[CH-]F,C,1499.7